Computed bond dissociation enthalpies (gas phase, 298.15 K, ±2 kJ/mol)

**CN(C)CN=CCC(=O)O**

bond,radicals formed,bond dissociation enthalpy (kJ/mol)
C-N,[CH2]N(C)C + [N]=CCC(=O)O,297.5
C-N,C[N]C + [CH2]N=CCC(=O)O,298.2
C-H,CN(C)[CH]N=CCC(=O)O + [H],328.0
C-N,[CH3] + C[N]CN=CCC(=O)O,339.3
C-C,[CH2]C=NCN(C)C + O=[C]O,344.2
C-H,CN(C)CN=C[CH]C(=O)O + [H],361.5
C-C,[CH]=NCN(C)C + [CH2]C(=O)O,361.7
C-H,[CH2]N(C)CN=CCC(=O)O + [H],395.5
C-H,CN(C)CN=[C]CC(=O)O + [H],409.6
C-O,CN(C)CN=CC[C]=O + [OH],462.9
O-H,CN(C)CN=CCC([O])=O + [H],466.4

**NCCC(CC=O)B(O)O**

bond,radicals formed,bond dissociation enthalpy (kJ/mol)
C-C,NCC[CH]B(O)O + [CH2]C=O,312.0
C-C,[CH2]N + [CH2]C(CC=O)B(O)O,337.2
C-C,[CH2]CN + O=CC[CH]B(O)O,348.0
C-C,[CH2]C(CCN)B(O)O + [CH]=O,348.0
C-N,[NH2] + [CH2]CC(CC=O)B(O)O,356.7
C-H,NCCC(C[C]=O)B(O)O + [H],371.1
C-H,NCC[C](CC=O)B(O)O + [H],377.0
C-H,N[CH]CC(CC=O)B(O)O + [H],382.4
C-H,NCCC([CH]C=O)B(O)O + [H],383.2
C-H,NC[CH]C(CC=O)B(O)O + [H],418.9
N-H,[NH]CCC(CC=O)B(O)O + [H],420.3
C-B,NCC[CH]CC=O + O[B]O,423.1
O-H,NCCC(CC=O)B([O])O + [H],484.0
B-O,NCCC([B]O)CC=O + [OH],629.1

**CP(C)C1SCC1N**

bond,radicals formed,bond dissociation enthalpy (kJ/mol)
C-P,C[P]C + NC1[CH]SC1,285.9
C-P,[CH3] + C[P]C1SCC1N,311.3
C-N,CP(C)C1[CH]CS1 + [NH2],368.8
C-H,CP(C)[C]1SCC1N + [H],372.9
C-H,CP(C)C1SC[C]1N + [H],384.0
C-H,CP(C)C1S[CH]C1N + [H],391.7
C-H,[CH2]P(C)C1SCC1N + [H],412.1
N-H,CP(C)C1SCC1[NH] + [H],421.7

**O=C(O)CC(O)c1ccco1**

bond,radicals formed,bond dissociation enthalpy (kJ/mol)
C-C,[CH2]C(=O)O + O[CH]c1ccco1,295.3
C-O,O=C(O)C[CH]c1ccco1 + [OH],344.9
C-H,O=C(O)C[C](O)c1ccco1 + [H],349.1
C-C,O=[C]O + [CH2]C(O)c1ccco1,401.0
C-H,O=C(O)[CH]C(O)c1ccco1 + [H],407.7
C-C,O=C(O)C[CH]O + [c]1ccco1,448.4
O-H,[O]C(CC(=O)O)c1ccco1 + [H],460.3
C-O,O=[C]CC(O)c1ccco1 + [OH],462.3
O-H,[O]C(=O)CC(O)c1ccco1 + [H],467.1
C-H,O=C(O)CC(O)c1c[c]co1 + [H],501.3
C-H,O=C(O)CC(O)c1cc[c]o1 + [H],502.2
C-H,O=C(O)CC(O)c1[c]cco1 + [H],507.0